Effects of one substituent (calculated, gas phase, 298.15 K, ±2 kJ/mol)

**Addition of hydrogen cyanide to the carbonyl group with C#N**

substituent: molecule | product | reaction enthalpy (kJ/mol)
- acetamido: CC(=O)NC(C=O)CC#N | CC(=O)NC(CC#N)C(O)C#N | -65.9
- phenoxy: N#CCC(C=O)Oc1ccccc1 | N#CCC(Oc1ccccc1)C(O)C#N | -66.1
- 4-pyridyl: N#CCC(C=O)c1ccncc1 | N#CCC(c1ccncc1)C(O)C#N | -52.4
- trimethylsilyl: C[Si](C)(C)C(C=O)CC#N | C[Si](C)(C)C(CC#N)C(O)C#N | -46.4
- vinyl: C=CC(C=O)CC#N | C=CC(CC#N)C(O)C#N | -57.9

**Bond dissociation enthalpy**

substituent: molecule | product | bond dissociation enthalpy (kJ/mol)
- aminomethyl: CC(=O)CNc1cccc(CN)c1 | CC(=O)CNc1[c]c(CN)ccc1 + [H] | 470.4
- methoxycarbonyl: COC(=O)c1cccc(NCC(C)=O)c1 | COC(=O)c1[c]c(NCC(C)=O)ccc1 + [H] | 477.0
- methylthio: CSc1cccc(NCC(C)=O)c1 | CSc1[c]c(NCC(C)=O)ccc1 + [H] | 473.4
- mercapto: CC(=O)CNc1cccc(S)c1 | CC(=O)CNc1[c]c(S)ccc1 + [H] | 474.3
- isopropyl: CC(=O)CNc1cccc(C(C)C)c1 | CC(=O)CNc1[c]c(C(C)C)ccc1 + [H] | 468.4

**Proton affinity**

substituent: molecule | product | proton affinity (kJ/mol)
- fluoro: N#Cc1cc(F)ccn1 | N#Cc1cc(F)cc[nH+]1 | 856.6
- ethyl: CCc1ccnc(C#N)c1 | CCc1cc[nH+]c(C#N)c1 | 894.5
- acetyl: CC(=O)c1ccnc(C#N)c1 | CC(=O)c1cc[nH+]c(C#N)c1 | 863.4
- trifluoromethyl: N#Cc1cc(C(F)(F)F)ccn1 | N#Cc1cc(C(F)(F)F)cc[nH+]1 | 838.6
- acetoxy: CC(=O)Oc1ccnc(C#N)c1 | CC(=O)Oc1cc[nH+]c(C#N)c1 | 891.5